**Electron affinities of radicals, computed (isolated molecules, 298.15 K, machine-learned potential, ±0.5 kcal/mol)**

{"radical": "CC([CH]S(C)(=O)=O)N(C)C", "anion": "CC([CH-]S(C)(=O)=O)N(C)C", "electron_affinity_kcal_per_mol": 49.2}
{"radical": "[CH2]S(=O)(=O)CC(C)N(C)C", "anion": "[CH2-]S(=O)(=O)CC(C)N(C)C", "electron_affinity_kcal_per_mol": 50.6}
{"radical": "CC(CS(C)(=O)=O)O[O]", "anion": "CC(CS(C)(=O)=O)O[O-]", "electron_affinity_kcal_per_mol": 50.8}
{"radical": "CC([CH]S(C)(=O)=O)OO", "anion": "CC([CH-]S(C)(=O)=O)OO", "electron_affinity_kcal_per_mol": 58.2}
{"radical": "[CH2]S(=O)(=O)CC(C)OO", "anion": "[CH2-]S(=O)(=O)CC(C)OO", "electron_affinity_kcal_per_mol": 60.6}
{"radical": "[CH2]S(=O)(=O)CC(C)OS(C)(=O)=O", "anion": "[CH2-]S(=O)(=O)CC(C)OS(C)(=O)=O", "electron_affinity_kcal_per_mol": 63.3}
{"radical": "[CH2]S(=O)(=O)OC(C)CS(C)(=O)=O", "anion": "[CH2-]S(=O)(=O)OC(C)CS(C)(=O)=O", "electron_affinity_kcal_per_mol": 66.9}